Calculated effects of one substituent (isolated molecules, 298.15 K, ±0.02 eV)

Bond dissociation enthalpy:

| substituent | molecule | product | bond dissociation enthalpy (eV) |
| --- | --- | --- | --- |
| hydroxymethyl | CN(C)c1ccc2c(CO)c[nH]c2c1 | CN(C)c1c[c]c2c(CO)c[nH]c2c1 + [H] | 4.910 |
| acetoxy | CC(=O)Oc1c[nH]c2cc(N(C)C)ccc12 | CC(=O)Oc1c[nH]c2cc(N(C)C)c[c]c12 + [H] | 4.919 |
| chloro | CN(C)c1ccc2c(Cl)c[nH]c2c1 | CN(C)c1c[c]c2c(Cl)c[nH]c2c1 + [H] | 4.926 |
| fluoro | CN(C)c1ccc2c(F)c[nH]c2c1 | CN(C)c1c[c]c2c(F)c[nH]c2c1 + [H] | 4.926 |
| formyl | CN(C)c1ccc2c(C=O)c[nH]c2c1 | CN(C)c1c[c]c2c(C=O)c[nH]c2c1 + [H] | 4.947 |
| cyano | CN(C)c1ccc2c(C#N)c[nH]c2c1 | CN(C)c1c[c]c2c(C#N)c[nH]c2c1 + [H] | 4.943 |
| aminomethyl | CN(C)c1ccc2c(CN)c[nH]c2c1 | CN(C)c1c[c]c2c(CN)c[nH]c2c1 + [H] | 4.866 |
| methoxy | COc1c[nH]c2cc(N(C)C)ccc12 | COc1c[nH]c2cc(N(C)C)c[c]c12 + [H] | 4.885 |
| mercapto | CN(C)c1ccc2c(S)c[nH]c2c1 | CN(C)c1c[c]c2c(S)c[nH]c2c1 + [H] | 4.927 |
| vinyl | C=Cc1c[nH]c2cc(N(C)C)ccc12 | C=Cc1c[nH]c2cc(N(C)C)c[c]c12 + [H] | 4.823 |
| carboxy | CN(C)c1ccc2c(C(=O)O)c[nH]c2c1 | CN(C)c1c[c]c2c(C(=O)O)c[nH]c2c1 + [H] | 4.960 |
| phenyl | CN(C)c1ccc2c(-c3ccccc3)c[nH]c2c1 | CN(C)c1c[c]c2c(-c3ccccc3)c[nH]c2c1 + [H] | 4.864 |
| acetyl | CC(=O)c1c[nH]c2cc(N(C)C)ccc12 | CC(=O)c1c[nH]c2cc(N(C)C)c[c]c12 + [H] | 4.899 |
| trifluoromethyl | CN(C)c1ccc2c(C(F)(F)F)c[nH]c2c1 | CN(C)c1c[c]c2c(C(F)(F)F)c[nH]c2c1 + [H] | 4.932 |
| H | CN(C)c1ccc2cc[nH]c2c1 | CN(C)c1c[c]c2cc[nH]c2c1 + [H] | 4.885 |
| methylthio | CSc1c[nH]c2cc(N(C)C)ccc12 | CSc1c[nH]c2cc(N(C)C)c[c]c12 + [H] | 4.915 |
| isopropyl | CC(C)c1c[nH]c2cc(N(C)C)ccc12 | CC(C)c1c[nH]c2cc(N(C)C)c[c]c12 + [H] | 4.848 |
| tert-butyl | CN(C)c1ccc2c(C(C)(C)C)c[nH]c2c1 | CN(C)c1c[c]c2c(C(C)(C)C)c[nH]c2c1 + [H] | 4.836 |
| acetamido | CC(=O)Nc1c[nH]c2cc(N(C)C)ccc12 | CC(=O)Nc1c[nH]c2cc(N(C)C)c[c]c12 + [H] | 4.860 |
| ethynyl | C#Cc1c[nH]c2cc(N(C)C)ccc12 | C#Cc1c[nH]c2cc(N(C)C)c[c]c12 + [H] | 4.928 |
| carbamoyl | CN(C)c1ccc2c(C(N)=O)c[nH]c2c1 | CN(C)c1c[c]c2c(C(N)=O)c[nH]c2c1 + [H] | 4.808 |
| methylsulfonyl | CN(C)c1ccc2c(S(C)(=O)=O)c[nH]c2c1 | CN(C)c1c[c]c2c(S(C)(=O)=O)c[nH]c2c1 + [H] | 4.949 |
| amino | CN(C)c1ccc2c(N)c[nH]c2c1 | CN(C)c1c[c]c2c(N)c[nH]c2c1 + [H] | 4.880 |
| nitro | CN(C)c1ccc2c([N+](=O)[O-])c[nH]c2c1 | CN(C)c1c[c]c2c([N+](=O)[O-])c[nH]c2c1 + [H] | 4.977 |
| dimethylamino | CN(C)c1ccc2c(N(C)C)c[nH]c2c1 | CN(C)c1c[c]c2c(N(C)C)c[nH]c2c1 + [H] | 4.858 |
| methoxycarbonyl | COC(=O)c1c[nH]c2cc(N(C)C)ccc12 | COC(=O)c1c[nH]c2cc(N(C)C)c[c]c12 + [H] | 4.944 |
| methyl | Cc1c[nH]c2cc(N(C)C)ccc12 | Cc1c[nH]c2cc(N(C)C)c[c]c12 + [H] | 4.883 |
| ethyl | CCc1c[nH]c2cc(N(C)C)ccc12 | CCc1c[nH]c2cc(N(C)C)c[c]c12 + [H] | 4.876 |
| cyclopropyl | CN(C)c1ccc2c(C3CC3)c[nH]c2c1 | CN(C)c1c[c]c2c(C3CC3)c[nH]c2c1 + [H] | 4.877 |
| bromo | CN(C)c1ccc2c(Br)c[nH]c2c1 | CN(C)c1c[c]c2c(Br)c[nH]c2c1 + [H] | 4.929 |
| hydroxy | CN(C)c1ccc2c(O)c[nH]c2c1 | CN(C)c1c[c]c2c(O)c[nH]c2c1 + [H] | 4.867 |

Proton affinity:

| substituent | molecule | product | proton affinity (eV) |
| --- | --- | --- | --- |
| ethyl | C=CCNC(=O)C(N)CC | C=CCNC(=O)C([NH3+])CC | 9.750 |
| methoxy | C=CCNC(=O)C(N)OC | C=CCNC(=O)C([NH3+])OC | 9.569 |
| trifluoromethyl | C=CCNC(=O)C(N)C(F)(F)F | C=CCNC(=O)C([NH3+])C(F)(F)F | 9.246 |
| isopropyl | C=CCNC(=O)C(N)C(C)C | C=CCNC(=O)C([NH3+])C(C)C | 9.816 |
| cyano | C=CCNC(=O)C(N)C#N | C=CCNC(=O)C([NH3+])C#N | 9.068 |
| dimethylamino | C=CCNC(=O)C(N)N(C)C | C=CCNC(=O)C([NH3+])N(C)C | 9.796 |
| cyclopropyl | C=CCNC(=O)C(N)C1CC1 | C=CCNC(=O)C([NH3+])C1CC1 | 9.821 |
| hydroxy | C=CCNC(=O)C(N)O | C=CCNC(=O)C([NH3+])O | 9.312 |
| mercapto | C=CCNC(=O)C(N)S | C=CCNC(=O)C([NH3+])S | 9.483 |
| vinyl | C=CCNC(=O)C(N)C=C | C=CCNC(=O)C([NH3+])C=C | 9.728 |
| methylsulfonyl | C=CCNC(=O)C(N)S(C)(=O)=O | C=CCNC(=O)C([NH3+])S(C)(=O)=O | 9.201 |
| fluoro | C=CCNC(=O)C(N)F | C=CCNC(=O)C([NH3+])F | 9.107 |
| methoxycarbonyl | C=CCNC(=O)C(N)C(=O)OC | C=CCNC(=O)C([NH3+])C(=O)OC | 9.767 |
| benzyl | C=CCNC(=O)C(N)Cc1ccccc1 | C=CCNC(=O)C([NH3+])Cc1ccccc1 | 9.830 |
| phenyl | C=CCNC(=O)C(N)c1ccccc1 | C=CCNC(=O)C([NH3+])c1ccccc1 | 9.836 |
| formyl | C=CCNC(=O)C(N)C=O | C=CCNC(=O)C([NH3+])C=O | 9.405 |
| chloro | C=CCNC(=O)C(N)Cl | C=CCNC(=O)C([NH3+])Cl | 9.177 |
| acetamido | C=CCNC(=O)C(N)NC(C)=O | C=CCNC(=O)C([NH3+])NC(C)=O | 9.593 |
| aminomethyl | C=CCNC(=O)C(N)CN | C=CCNC(=O)C([NH3+])CN | 9.884 |
| tert-butyl | C=CCNC(=O)C(N)C(C)(C)C | C=CCNC(=O)C([NH3+])C(C)(C)C | 9.839 |
| carboxy | C=CCNC(=O)C(N)C(=O)O | C=CCNC(=O)C([NH3+])C(=O)O | 9.414 |
| bromo | C=CCNC(=O)C(N)Br | C=CCNC(=O)C([NH3+])Br | 9.148 |
| ethynyl | C#CC(N)C(=O)NCC=C | C#CC([NH3+])C(=O)NCC=C | 9.607 |
| methylthio | C=CCNC(=O)C(N)SC | C=CCNC(=O)C([NH3+])SC | 9.595 |
| H | C=CCNC(=O)CN | C=CCNC(=O)C[NH3+] | 9.603 |
| acetoxy | C=CCNC(=O)C(N)OC(C)=O | C=CCNC(=O)C([NH3+])OC(C)=O | 9.475 |
| acetyl | C=CCNC(=O)C(N)C(C)=O | C=CCNC(=O)C([NH3+])C(C)=O | 9.589 |
| hydroxymethyl | C=CCNC(=O)C(N)CO | C=CCNC(=O)C([NH3+])CO | 9.676 |
| methyl | C=CCNC(=O)C(C)N | C=CCNC(=O)C(C)[NH3+] | 9.682 |
| 4-nitrophenyl | C=CCNC(=O)C(N)c1ccc([N+](=O)[O-])cc1 | C=CCNC(=O)C([NH3+])c1ccc([N+](=O)[O-])cc1 | 9.478 |
| carbamoyl | C=CCNC(=O)C(N)C(N)=O | C=CCNC(=O)C([NH3+])C(N)=O | 9.449 |
| nitro | C=CCNC(=O)C(N)[N+](=O)[O-] | C=CCNC(=O)C([NH3+])[N+](=O)[O-] | 8.993 |
| amino | C=CCNC(=O)C(N)N | C=CCNC(=O)C(N)[NH3+] | 9.660 |